Geometry, calculated (isolated molecules, Å, at the energy minimum):

45
C17H23N3O2
N 0.889 0.585 -0.541
H -2.187 -1.359 -1.996
C 1.566 0.096 0.655
C -2.299 -3.065 -0.643
C -3.564 -2.725 2.923
H 1.026 -0.768 1.024
C 1.543 1.633 -1.314
C -3.288 -0.570 3.522
N -2.912 -0.169 2.314
C -3.191 -2.436 1.612
C 3.011 -0.256 0.343
H 4.589 2.837 -2.006
H -2.413 -3.776 -1.461
C -2.862 -1.107 1.361
N -3.617 -1.812 3.889
H 3.741 1.761 0.444
C 3.031 1.368 -1.556
H -2.792 -4.430 0.973
H -3.332 0.187 4.293
H 0.572 3.542 -0.935
H 3.383 4.071 -0.349
H 1.515 2.942 0.416
O -1.096 1.008 -1.585
C 2.759 3.757 -1.184
H -1.245 -3.063 -0.359
H 1.539 0.862 1.440
H 4.774 0.691 -0.489
H 3.215 2.849 -3.105
H 3.500 -0.573 1.264
C -2.406 -0.648 -0.001
C 3.732 0.934 -0.274
H 3.033 -1.100 -0.350
H -3.775 -1.640 -1.299
H -3.823 -3.741 3.204
H 3.159 0.585 -2.308
H -4.175 -3.683 0.200
H 2.515 4.654 -1.749
C -0.448 0.437 -0.732
H 1.031 1.669 -2.273
H -2.858 0.314 -0.227
C 3.506 2.728 -2.060
C 1.496 3.032 -0.671
C -3.154 -3.495 0.543
O -0.985 -0.459 0.135
C -2.702 -1.666 -1.088
SMILES: O=C(O[C@H]1CCCc2cncnc21)N1CCC[C@@H]2CCC[C@@H]21